## Tautomers, computed (gas phase, 298.15 K, ±1.5 kJ/mol)

| tautomer A | tautomer B | ΔH (A to B) (kJ/mol) | ΔG (A to B) (kJ/mol) | B at equilibrium (%) |
| --- | --- | --- | --- | --- |
| C=CCC#CNC(C)=O | C=CCC#CNC(=C)O | 97 | 97 | <1 |
| C=CCC#CNC(C)=O | C=CCC#CN=C(C)O | 26 | 28 | <1 |
| CC(=N)OCC(N)=O | CC(=N)OC=C(N)O | 100 | 103 | <1 |
| CC(=N)OCC(N)=O | CC(=N)OCC(=N)O | 49 | 51 | <1 |
| NC(=O)N1CCC(O)C1 | N=C(O)N1CCC(O)C1 | 63 | 63 | <1 |
| CC(C=O)CN | CC(=CO)CN | 19 | 21 | <1 |
| OCc1nc(O)c[nH]1 | OCC1=NCC(O)=N1 | 16 | 18 | <1 |
| OCc1nc(O)c[nH]1 | O=C1CNC(CO)=N1 | -6 | -9 | 97 |
| OCc1nc(O)c[nH]1 | O=C1CN=C(CO)N1 | -23 | -24 | >99 |
| OCc1nc(O)c[nH]1 | OCc1ncc(O)[nH]1 | 20 | 19 | <1 |
| C=CCC(=O)NCS | C=CC=C(O)NCS | 86 | 86 | <1 |
| C=CCC(=O)NCS | C=CCC(O)=NCS | 61 | 62 | <1 |
| FC(F)c1nn[nH]n1 | FC(F)c1nnn[nH]1 | 4 | 4 | 19 |
| CCc1ccncc1S | CCC1C=CN=CC1=S | 122 | 123 | <1 |